Isomers (computed, gas phase, 298.15 K)

**C5H8O4 (±0.4 kcal/mol)**

isomer: ΔH relative to the lowest isomer listed (kcal/mol)
- COC(=O)C(=O)CCO: 0.0
- O=C(CO)C(=O)CCO: 7.2
- COCC(=O)C(=O)OC: 14.4
- COCC(=O)C(=O)CO: 21.6

**C7H12FN (±0.19 kcal/mol)**

- C=CCN(C)/C=C/CF: 0.0
- C=CCN(C)/C=C\CF: 3.6

**C12H14O2 (±0.2 kcal/mol)**

- O/C(=C\C1CC1)COc1ccccc1: 0.0
- O/C(=C/C1CC1)COc1ccccc1: 1.4

**C16H14N2 (±0.3 kcal/mol)**

- C/N=C(\Cc1ccccc1)c1ccc(C#N)cc1: 0.0
- C/N=C(/Cc1ccccc1)c1ccc(C#N)cc1: 0.8

**C8H7FS (±0.2 kcal/mol)**

- Fc1ccc(/C=C/S)cc1: 0.0
- Fc1ccc(/C=C\S)cc1: 0.5

**C14H26N6O2 (±0.3 kcal/mol)**

- NCOCC[C@H]1CC[C@H](NCNO)[C@@H](Nc2ccncn2)C1: 0.0
- NCOCC[C@H]1CC[C@H](NCNO)[C@H](Nc2ccncn2)C1: 0.7
- NCOCC[C@H]1CC[C@@H](NCNO)[C@H](Nc2ccncn2)C1: 1.3
- NCOCC[C@H]1CC[C@@H](NCNO)[C@@H](Nc2ccncn2)C1: 2.9

**C11H12N6O3 (±0.3 kcal/mol)**

- C=CC(O)(O)[C@H](/C=N/c1ccc(O)cn1)c1nnn[nH]1: 0.0
- C=CC(O)(O)[C@H](/C=N\c1ccc(O)cn1)c1nnn[nH]1: 1.6

**C5H7NO (±0.3 kcal/mol)**

- C[C@H](C#N)CC=O: 0.0
- C#CCN(C)C=O: 32.3
- NCC#CCC=O: 39.7